Conformers (calculated, isolated molecules, atoms numbered as in the SMILES, hydrogens last, machine-learned potential, ±0.4 kJ/mol)

COC(=O)C=C=CCP(C)C

| conformer | shape | energy above the lowest (kJ/mol) |
| --- | --- | --- |
| 1 | C1-O2-C3-O4 0°; O2-C3-C5-C6 177°; C6-C7-C8-P9 101°; C7-C8-P9-C10 -60° | 0.0 |
| 2 | C1-O2-C3-O4 0°; O2-C3-C5-C6 0°; C6-C7-C8-P9 111°; C7-C8-P9-C10 -176° | 0.1 |
| 3 | C1-O2-C3-O4 -1°; O2-C3-C5-C6 -3°; C6-C7-C8-P9 105°; C7-C8-P9-C10 -57° | 1.3 |
| 4 | C1-O2-C3-O4 0°; O2-C3-C5-C6 -1°; C6-C7-C8-P9 114°; C7-C8-P9-C10 -75° | 3.9 |

COC(=O)C=C=CCSC

| conformer | shape | energy above the lowest (kJ/mol) |
| --- | --- | --- |
| 1 | C1-O2-C3-O4 0°; O2-C3-C5-C6 179°; C6-C7-C8-S9 115°; C7-C8-S9-C10 70° | 0.0 |
| 2 | C1-O2-C3-O4 0°; O2-C3-C5-C6 -180°; C6-C7-C8-S9 -115°; C7-C8-S9-C10 -172° | 0.1 |
| 3 | C1-O2-C3-O4 0°; O2-C3-C5-C6 2°; C6-C7-C8-S9 115°; C7-C8-S9-C10 70° | 0.1 |
| 4 | C1-O2-C3-O4 0°; O2-C3-C5-C6 1°; C6-C7-C8-S9 113°; C7-C8-S9-C10 168° | 0.1 |
| 5 | C1-O2-C3-O4 0°; O2-C3-C5-C6 0°; C6-C7-C8-S9 117°; C7-C8-S9-C10 169° | 0.2 |

COC(=O)C=C=CCc1ccc(OC)cc1

| conformer | shape | energy above the lowest (kJ/mol) |
| --- | --- | --- |
| 1 | C1-O2-C3-O4 0°; O2-C3-C5-C6 178°; C6-C7-C8-C9 4°; C7-C8-C9-C10 68°; C11-C12-O13-C14 -179° | 0.0 |
| 2 | C1-O2-C3-O4 0°; O2-C3-C5-C6 -179°; C6-C7-C8-C9 3°; C7-C8-C9-C10 -110°; C11-C12-O13-C14 180° | 0.1 |
| 3 | C1-O2-C3-O4 1°; O2-C3-C5-C6 1°; C6-C7-C8-C9 110°; C7-C8-C9-C10 134°; C11-C12-O13-C14 -180° | 0.5 |
| 4 | C1-O2-C3-O4 0°; O2-C3-C5-C6 -1°; C6-C7-C8-C9 0°; C7-C8-C9-C10 77°; C11-C12-O13-C14 -1° | 1.1 |
| 5 | C1-O2-C3-O4 0°; O2-C3-C5-C6 -178°; C6-C7-C8-C9 -120°; C7-C8-C9-C10 -106°; C11-C12-O13-C14 0° | 4.3 |

COC(=O)C=C=CCc1ccccc1

| conformer | shape | energy above the lowest (kJ/mol) |
| --- | --- | --- |
| 1 | C1-O2-C3-O4 0°; O2-C3-C5-C6 -176°; C6-C7-C8-C9 110°; C7-C8-C9-C10 131° | 0.0 |
| 2 | C1-O2-C3-O4 0°; O2-C3-C5-C6 -2°; C6-C7-C8-C9 120°; C7-C8-C9-C10 -75° | 4.5 |
| 3 | C1-O2-C3-O4 0°; O2-C3-C5-C6 179°; C6-C7-C8-C9 118°; C7-C8-C9-C10 104° | 5.0 |
| 4 | C1-O2-C3-O4 0°; O2-C3-C5-C6 178°; C6-C7-C8-C9 122°; C7-C8-C9-C10 -76° | 5.1 |

COC(=O)CC=C=CB(O)O

| conformer | shape | energy above the lowest (kJ/mol) |
| --- | --- | --- |
| 1 | C1-O2-C3-O4 -2°; O2-C3-C5-C6 156°; C3-C5-C6-C7 83°; C7-C8-B9-O10 -166°; C8-B9-O10-H19 -179°; hydrogen bond O11-H···O4 1.93 Å | 0.0 |
| 2 | C1-O2-C3-O4 1°; O2-C3-C5-C6 -49°; C3-C5-C6-C7 102°; C7-C8-B9-O10 -168°; C8-B9-O10-H19 -179° | 7.1 |
| 3 | C1-O2-C3-O4 -1°; O2-C3-C5-C6 162°; C3-C5-C6-C7 -134°; C7-C8-B9-O10 -178°; C8-B9-O10-H19 180° | 32.4 |
| 4 | C1-O2-C3-O4 5°; O2-C3-C5-C6 80°; C3-C5-C6-C7 53°; C7-C8-B9-O10 0°; C8-B9-O10-H19 -179° | 39.8 |

COC(=O)CC=C=CCc1ccccc1

| conformer | shape | energy above the lowest (kJ/mol) |
| --- | --- | --- |
| 1 | C1-O2-C3-O4 -1°; O2-C3-C5-C6 -45°; C3-C5-C6-C7 -109°; C7-C8-C9-C10 -1°; C8-C9-C10-C11 102° | 0.0 |
| 2 | C1-O2-C3-O4 1°; O2-C3-C5-C6 82°; C3-C5-C6-C7 98°; C7-C8-C9-C10 105°; C8-C9-C10-C11 104° | 4.7 |
| 3 | C1-O2-C3-O4 -1°; O2-C3-C5-C6 163°; C3-C5-C6-C7 -127°; C7-C8-C9-C10 -117°; C8-C9-C10-C11 73° | 6.4 |
| 4 | C1-O2-C3-O4 1°; O2-C3-C5-C6 67°; C3-C5-C6-C7 118°; C7-C8-C9-C10 -119°; C8-C9-C10-C11 -112° | 8.3 |
| 5 | C1-O2-C3-O4 3°; O2-C3-C5-C6 88°; C3-C5-C6-C7 -2°; C7-C8-C9-C10 116°; C8-C9-C10-C11 -66° | 9.7 |